## Calculated conformers (gas phase, atoms numbered as in the SMILES, hydrogens last, ±0.004 eV)

### C#Cc1nc(F)nn1CN

| conformer | shape | relative energy (eV) |
| --- | --- | --- |
| 1 | N7-N8-C9-N10 71°; N8-C9-N10-H14 62° | 0.000 |
| 2 | N7-N8-C9-N10 79°; N8-C9-N10-H14 -75° | 0.116 |

### CS[C@@H]1[C@@H]2CSCC[C@@H]2CN1C

| conformer | shape | relative energy (eV) |
| --- | --- | --- |
| 1 | C1-S2-C3-C4 81°; C3 on C4 equatorial; C10 on C9 axial | 0.000 |
| 2 | C1-S2-C3-C4 -74°; C3 on C4 equatorial; C10 on C9 axial | 0.004 |
| 3 | C1-S2-C3-C4 -136° | 0.033 |
| 4 | C1-S2-C3-C4 -142° | 0.055 |
| 5 | C1-S2-C3-C4 -74° | 0.060 |

### CS[C@@H]1[C@H]2CSCC[C@@H]2CN1C

| conformer | shape | relative energy (eV) |
| --- | --- | --- |
| 1 | C1-S2-C3-C4 60°; C3 on C4 equatorial; C10 on C9 equatorial | 0.000 |
| 2 | C1-S2-C3-C4 -98°; C3 on C4 equatorial; C10 on C9 equatorial | 0.098 |
| 3 | C1-S2-C3-C4 180°; C3 on C4 equatorial; C10 on C9 equatorial | 0.128 |
| 4 | C1-S2-C3-C4 59° | 0.218 |
| 5 | C1-S2-C3-C4 -94° | 0.301 |

### CS[C@@H]1[C@H]2CSCC[C@H]2CN1C

| conformer | shape | relative energy (eV) |
| --- | --- | --- |
| 1 | C1-S2-C3-C4 64° | 0.000 |
| 2 | C1-S2-C3-C4 61° | 0.001 |
| 3 | C1-S2-C3-C4 169°; C3 on C4 equatorial; C10 on C9 axial | 0.045 |
| 4 | C1-S2-C3-C4 -143° | 0.084 |
| 5 | C1-S2-C3-C4 -139° | 0.094 |

### CCOCC(C)(C)[C@@H]1CCN(C#N)CN1

| conformer | shape | relative energy (eV) |
| --- | --- | --- |
| 1 | C1-C2-O3-C4 180°; C2-O3-C4-C5 -177°; O3-C4-C5-C6 -171°; C4-C5-C8-C9 85° | 0.000 |
| 2 | C1-C2-O3-C4 80°; C2-O3-C4-C5 -179°; O3-C4-C5-C6 -66°; C4-C5-C8-C9 49°; hydrogen bond N15-H···O3 2.14 Å | 0.018 |
| 3 | C1-C2-O3-C4 -78°; C2-O3-C4-C5 -177°; O3-C4-C5-C6 -175°; C4-C5-C8-C9 -48° | 0.044 |
| 4 | C1-C2-O3-C4 73°; C2-O3-C4-C5 170°; O3-C4-C5-C6 61°; C4-C5-C8-C9 -170° | 0.088 |
| 5 | C1-C2-O3-C4 -79°; C2-O3-C4-C5 176°; O3-C4-C5-C6 58°; C4-C5-C8-C9 -174° | 0.092 |

### NC(=O)c1ccc2c(Br)c[nH]c2c1

| conformer | shape | relative energy (eV) |
| --- | --- | --- |
| 1 | H14-N1-C2-O3 10°; N1-C2-C4-C5 -17° | 0.000 |
| 2 | H14-N1-C2-O3 156°; N1-C2-C4-C5 158° | 0.044 |